Proton affinities of OCC1CCC(S)C1, calculated (isolated molecules, 298.15 K, machine-learned potential, ±1.9 kJ/mol):

ion formed         atom  proton affinity (kJ/mol)
OCC1CCC([SH2+])C1  S     865.8
[OH2+]CC1CCC(S)C1  O     859.1